Conformers of C=CO[C@H](/C=C/C#N)[Si](C)(C)C, computed (isolated molecules, atoms numbered as in the SMILES, hydrogens last, ±0.1 kcal/mol)

conformer: shape | relative energy (kcal/mol)
1: C1-C2-O3-C4 5°; C2-O3-C4-C5 -80°; O3-C4-C5-C6 -13°; O3-C4-Si9-C10 -61° | 0.00
2: C1-C2-O3-C4 173°; C2-O3-C4-C5 -75°; O3-C4-C5-C6 -12°; O3-C4-Si9-C10 57° | 0.99
3: C1-C2-O3-C4 -4°; C2-O3-C4-C5 -143°; O3-C4-C5-C6 -9°; O3-C4-Si9-C10 173° | 1.68
4: C1-C2-O3-C4 -177°; C2-O3-C4-C5 -69°; O3-C4-C5-C6 143°; O3-C4-Si9-C10 -56° | 2.70